Distorted molecules, calculated positions (Å), displacements from the relaxed shape (Å), forces (kcal/mol/Å, ±0.2) and work on the way back, half of force times distance (kcal/mol). Atoms in the order of the SMILES, hydrogens last

OCC/C=N\CC(F)(F)F

{"atoms": ["O", "C", "C", "C", "N", "C", "C", "F", "F", "F", "H", "H", "H", "H", "H", "H", "H", "H"],
 "positions": [[-0.971, 0.6, 1.854], [-0.599, 1.858, 1.316], [0.4, 1.652, 0.096], [-0.297, 0.878, -0.943], [-0.267, -0.39, -1.289], [0.6, -1.198, -0.503], [0.46, -2.61, -1.002], [0.86, -2.831, -2.187], [1.169, -3.428, -0.239], [-0.766, -3.143, -0.965], [-1.713, 0.76, 2.407], [-0.126, 2.465, 1.99], [-1.493, 2.364, 0.955], [1.292, 1.054, 0.481], [0.709, 2.639, -0.282], [-0.971, 1.518, -1.586], [1.482, -0.971, -0.498], [0.17, -1.219, 0.554]],
 "displacements": [[-0.02, 0.003, 0.046], [0.026, -0.004, 0.066], [0.046, 0.038, -0.021], [0.011, -0.004, 0.076], [-0.018, -0.038, 0.019], [0.045, 0.02, -0.036], [0.003, 0.024, -0.026], [-0.039, -0.079, 0.043], [-0.038, 0.017, -0.027], [0.026, -0.044, -0.024], [-0.049, 0.052, -0.031], [0.038, -0.043, -0.01], [0.028, 0.004, 0.085], [0.083, -0.009, -0.025], [-0.002, 0.062, -0.032], [-0.029, 0.029, 0.078], [-0.131, -0.022, -0.01], [-0.039, -0.008, -0.012]],
 "forces": [[25.6, 0.1, -14.7], [-8.4, -29.9, -66.7], [10.4, -25.9, 49.5], [-30.9, -26.7, -65.2], [-2.7, 82.9, 9.8], [-249.2, -84.2, 40.1], [-21.7, -26.1, 42.0], [31.2, 11.2, -78.9], [27.6, -10.7, 31.9], [-23.9, 19.1, 9.9], [-19.0, -0.8, 15.2], [27.4, 32.7, 46.0], [-0.6, 3.8, -4.0], [-22.0, 24.6, -8.4], [-1.4, -10.5, 4.0], [12.1, -19.2, 15.3], [226.1, 61.4, -0.4], [19.3, -1.7, -25.5]],
 "work": [[0.6], [2.3], [0.8], [2.6], [1.5], [7.2], [0.9], [2.7], [1.0], [0.8], [-0.2], [0.4], [0.2], [0.9], [0.4], [-0.1], [15.5], [0.2]]}

Sum of the work: 37.6 kcal/mol. Energy above the relaxed shape: 34.0 kcal/mol

C[S@](=O)CC(=S)OCCC(=O)O

{"atoms": ["C", "S", "O", "C", "C", "S", "O", "C", "C", "C", "O", "O", "H", "H", "H", "H", "H", "H", "H", "H", "H", "H"],
 "positions": [[-1.512, -1.926, 0.405], [-0.718, -1.173, 1.691], [-1.275, 0.082, 1.716], [0.916, -1.36, 1.676], [1.589, -0.23, 0.832], [2.557, 0.897, 1.653], [0.881, -0.304, -0.343], [1.26, 1.057, -1.116], [0.257, 1.84, -0.712], [-0.82, 1.459, -1.543], [-1.318, 1.605, -2.657], [-1.919, 1.053, -0.785], [-2.647, -1.81, 0.368], [-1.054, -1.61, -0.412], [-1.319, -3.084, 0.23], [1.496, -1.969, 2.546], [1.035, -2.658, 1.005], [1.431, 0.619, -2.552], [2.269, 1.279, -0.857], [0.356, 2.032, 0.329], [0.481, 2.987, -1.452], [-1.715, 0.852, 0.429]],
 "displacements": [[-0.002, 0.067, 0.09], [0.16, 0.106, -0.142], [-0.156, -0.112, -0.041], [-0.002, 0.181, 0.158], [0.097, 0.104, -0.008], [0.108, 0.163, 0.048], [-0.179, -0.031, 0.077], [-0.075, 0.133, 0.065], [-0.02, -0.132, 0.175], [0.235, -0.098, -0.059], [-0.043, -0.049, 0.005], [0.047, 0.004, -0.135], [-0.068, -0.013, 0.059], [-0.018, -0.08, 0.134], [0.006, -0.019, -0.119], [0.109, -0.29, 0.06], [0.018, -0.222, 0.099], [0.139, 0.011, -0.333], [-0.061, -0.001, 0.07], [0.137, -0.114, 0.142], [-0.091, 0.09, -0.072], [-0.11, -0.061, 0.177]],
 "forces": [[-53.5, -122.0, -12.9], [-49.2, -212.6, 123.3], [-54.8, 214.3, -6.4], [143.0, -111.1, -55.7], [-24.0, -32.4, 41.1], [-26.5, -31.4, -40.5], [80.8, 64.2, 5.5], [132.3, -161.1, -118.6], [3.0, 182.7, -87.9], [-248.9, -9.6, 13.5], [101.0, 10.9, -16.6], [33.9, -29.9, 130.4], [42.2, 8.7, 11.5], [28.0, 47.5, -98.1], [-6.6, 47.8, 30.6], [-38.1, 64.3, -27.4], [-13.0, 83.0, 24.1], [-24.4, 33.3, 98.4], [11.9, 1.2, 9.0], [-28.9, 5.4, 18.9], [-3.9, -62.4, 58.1], [-4.2, 9.3, -100.4]],
 "work": [[4.6], [24.0], [7.6], [14.6], [3.0], [5.0], [8.0], [19.5], [19.8], [29.2], [2.5], [8.1], [1.2], [8.7], [2.3], [12.2], [8.1], [17.9], [0.0], [0.9], [4.7], [8.9]]}

Sum of the work: 210.9 kcal/mol. Energy above the relaxed shape: 244.3 kcal/mol

CC/C=C/C=N/S(C)(=O)=O

{"atoms": ["C", "C", "C", "C", "C", "N", "S", "C", "O", "O", "H", "H", "H", "H", "H", "H", "H", "H", "H", "H", "H"],
 "positions": [[2.21, 2.862, -0.317], [1.655, 2.238, -1.692], [0.616, 1.147, -1.484], [0.393, 0.562, -0.315], [-0.478, -0.496, -0.306], [-0.935, -1.19, 0.852], [-1.995, -2.469, 0.774], [-2.173, -2.912, 2.495], [-1.153, -3.495, 0.019], [-3.04, -1.897, 0.383], [3.054, 3.643, -0.717], [2.827, 2.165, 0.066], [1.555, 3.08, 0.193], [2.55, 2.026, -2.253], [1.096, 3.105, -2.278], [0.384, 0.7, -2.324], [0.942, 0.874, 0.594], [-0.954, -0.845, -1.16], [-1.151, -3.1, 2.706], [-2.453, -2.125, 2.814], [-2.807, -3.702, 2.302]],
 "displacements": [[-0.074, 0.06, 0.09], [-0.011, -0.018, -0.008], [-0.113, 0.038, 0.012], [-0.011, 0.023, 0.013], [0.041, 0.078, -0.022], [-0.097, -0.06, 0.025], [-0.079, -0.066, 0.103], [-0.096, -0.054, 0.137], [0.127, -0.024, 0.055], [0.132, 0.001, 0.176], [0.103, 0.012, -0.084], [-0.036, 0.129, -0.042], [0.037, -0.083, -0.085], [0.099, 0.085, 0.123], [-0.029, 0.056, -0.07], [0.107, -0.007, 0.075], [0.133, -0.003, -0.022], [-0.025, 0.069, 0.08], [-0.05, 0.047, -0.03], [0.027, -0.11, -0.097], [-0.042, -0.003, -0.077]],
 "forces": [[269.7, -38.7, -314.5], [-38.4, 68.1, 29.1], [94.5, 60.6, 55.2], [33.0, 32.7, 34.6], [-89.9, -119.7, 136.6], [81.0, 76.5, -49.7], [494.2, -203.5, 68.9], [121.8, -171.9, -151.8], [-80.9, 46.4, 51.5], [-434.7, 176.3, -163.2], [-60.1, -24.2, 33.2], [40.2, -59.2, 40.4], [-260.2, 111.9, 214.9], [-3.0, -17.9, -13.7], [27.1, -36.8, 23.3], [-49.0, -47.8, -94.0], [-18.1, -4.4, -12.0], [-9.3, -7.0, -46.5], [13.0, -19.4, 21.9], [-97.8, 221.7, 113.8], [-33.1, -43.8, 22.1]],
 "work": [[25.3], [0.5], [3.9], [-0.4], [8.0], [6.8], [9.3], [11.6], [4.3], [43.0], [4.6], [5.4], [18.6], [1.8], [2.2], [6.0], [1.1], [2.0], [1.1], [19.0], [0.1]]}

Sum of the work: 174.1 kcal/mol. Energy above the relaxed shape: 160.7 kcal/mol

N#CCC(=O)/N=C\c1ccncc1

{"atoms": ["N", "C", "C", "C", "O", "N", "C", "C", "C", "C", "N", "C", "C", "H", "H", "H", "H", "H", "H", "H"],
 "positions": [[-0.779, 1.263, 2.403], [-0.936, 0.213, 2.335], [-1.135, -1.319, 2.197], [-0.21, -1.964, 1.161], [-0.558, -2.935, 0.538], [1.08, -1.455, 1.167], [1.523, -0.51, 0.442], [0.812, 0.244, -0.607], [-0.226, -0.286, -1.373], [-0.832, 0.534, -2.317], [-0.489, 1.806, -2.535], [0.51, 2.299, -1.8], [1.196, 1.562, -0.843], [-0.932, -1.793, 3.158], [-2.158, -1.548, 1.913], [2.545, -0.194, 0.635], [-0.539, -1.313, -1.269], [-1.632, 0.146, -2.934], [0.777, 3.331, -1.988], [1.999, 2.014, -0.278]],
 "displacements": [[0.0, 0.0, 0.0], [0.014, 0.091, 0.006], [0.0, 0.0, 0.0], [0.0, 0.0, 0.0], [0.0, 0.0, 0.0], [0.0, 0.0, 0.0], [0.0, 0.0, 0.0], [0.0, 0.0, 0.0], [0.0, 0.0, 0.0], [0.0, 0.0, 0.0], [0.0, 0.0, 0.0], [0.0, 0.0, 0.0], [0.0, 0.0, 0.0], [0.0, 0.0, 0.0], [0.0, 0.0, 0.0], [0.0, 0.0, 0.0], [0.0, 0.0, 0.0], [0.0, 0.0, 0.0], [0.0, 0.0, 0.0], [0.0, 0.0, 0.0]],
 "forces": [[49.0, 328.5, 21.6], [-55.7, -383.6, -26.6], [6.8, 43.3, 2.6], [0.1, 5.3, 1.9], [-0.6, -0.7, 0.2], [-0.3, -0.4, 0.3], [0.0, 0.0, -0.5], [0.3, -0.1, 0.4], [-0.5, -0.1, -0.2], [0.2, 0.5, -0.2], [-0.4, -0.5, -0.1], [0.7, 0.0, 0.4], [-0.2, 0.3, -0.2], [0.4, 3.9, 0.0], [0.1, 3.4, 0.2], [0.3, 0.1, 0.0], [0.2, 0.1, 0.1], [0.0, 0.0, 0.0], [-0.1, -0.1, 0.0], [-0.1, 0.0, -0.1]],
 "work": [[0.0], [17.9], [0.0], [0.0], [0.0], [0.0], [0.0], [0.0], [0.0], [0.0], [0.0], [0.0], [0.0], [0.0], [0.0], [0.0], [0.0], [0.0], [0.0], [0.0]]}

Sum of the work: 17.9 kcal/mol. Energy above the relaxed shape: 16.6 kcal/mol

O=C(/C=C/S)CC1CCC1

{"atoms": ["O", "C", "C", "C", "S", "C", "C", "C", "C", "C", "H", "H", "H", "H", "H", "H", "H", "H", "H", "H", "H", "H"],
 "positions": [[-0.3, 1.965, -0.411], [0.726, 1.176, -0.246], [2.054, 1.737, -0.032], [2.207, 2.85, 0.022], [3.771, 3.836, 0.505], [0.493, -0.308, -0.248], [-0.883, -0.845, -0.535], [-1.228, -2.348, -0.319], [-2.56, -1.941, 0.332], [-2.004, -0.637, 0.662], [2.756, 0.878, 0.153], [1.392, 3.674, -0.085], [4.537, 2.6, 0.448], [1.224, -0.721, -1.088], [0.841, -0.666, 0.643], [-1.389, -0.411, -1.578], [-1.166, -3.037, -1.182], [-0.52, -2.902, 0.357], [-2.818, -2.557, 0.997], [-3.464, -1.976, -0.498], [-2.545, 0.299, 0.461], [-1.465, -0.706, 1.588]],
 "displacements": [[-0.031, 0.082, 0.057], [0.056, 0.038, 0.023], [0.019, 0.093, -0.039], [-0.055, -0.113, -0.025], [0.009, 0.057, 0.153], [-0.026, 0.059, 0.04], [0.02, -0.018, -0.044], [-0.021, -0.008, 0.086], [-0.023, 0.042, 0.035], [-0.077, -0.03, 0.018], [-0.072, -0.048, -0.022], [-0.039, 0.038, 0.042], [0.023, -0.082, -0.058], [0.046, 0.035, -0.016], [-0.076, 0.092, -0.012], [-0.09, 0.003, -0.159], [0.082, -0.129, 0.149], [0.002, -0.069, 0.07], [0.047, 0.061, -0.12], [-0.116, -0.092, -0.076], [0.013, 0.025, -0.126], [-0.033, -0.075, -0.029]],
 "forces": [[87.0, -65.3, 12.8], [-141.1, 62.5, -25.9], [-46.2, -510.1, -14.1], [80.4, 560.1, 42.8], [-9.7, -83.6, -19.5], [23.4, -0.2, -101.8], [-62.5, 29.4, -8.2], [33.2, -25.6, -22.1], [-15.1, 33.8, -182.3], [37.1, 57.9, -48.6], [-1.3, 30.5, -4.4], [28.5, -44.9, -0.3], [-19.9, 48.1, 4.9], [-24.9, 14.8, 37.6], [24.2, -28.2, 56.5], [34.7, -26.8, 62.1], [-13.4, 13.4, -0.3], [-14.0, 23.9, 2.9], [-53.6, -101.3, 130.2], [52.7, 11.0, 44.3], [-1.1, -10.8, 19.1], [1.7, 11.3, 14.2]],
 "work": [[3.7], [3.1], [23.9], [34.4], [3.9], [2.3], [0.7], [1.2], [2.3], [2.7], [0.6], [1.4], [2.3], [0.6], [2.6], [6.5], [1.4], [0.7], [12.2], [5.2], [1.3], [0.7]]}

Sum of the work: 113.9 kcal/mol. Energy above the relaxed shape: 105.1 kcal/mol

C[C@H](Br)C=O

{"atoms": ["C", "C", "Br", "C", "O", "H", "H", "H", "H", "H"],
 "positions": [[-1.176, -0.211, 0.103], [0.162, 0.201, -0.459], [0.683, -0.94, -1.934], [1.323, 0.166, 0.506], [1.107, -0.149, 1.686], [-1.436, 0.489, 0.944], [-1.958, -0.121, -0.631], [-1.113, -1.163, 0.496], [0.111, 1.228, -0.899], [2.308, 0.377, 0.116]],
 "displacements": [[0.003, -0.04, -0.021], [0.01, -0.038, -0.007], [0.01, -0.02, 0.007], [0.026, 0.005, -0.024], [-0.042, -0.008, 0.0], [-0.01, 0.001, -0.012], [-0.001, -0.017, 0.0], [0.018, 0.026, -0.006], [-0.019, -0.007, -0.008], [0.018, -0.024, 0.001]],
 "forces": [[2.8, 62.8, 12.5], [0.3, 30.9, -12.4], [2.3, -4.5, -6.6], [-43.0, -27.2, 59.4], [21.5, 17.0, -49.0], [6.7, -14.8, -16.2], [-3.0, -3.2, -8.0], [-1.1, -47.2, 17.4], [1.7, -17.9, 5.6], [11.9, 4.1, -2.5]],
 "work": [[1.4], [0.5], [0.0], [1.3], [0.5], [-0.1], [0.0], [0.7], [0.0], [-0.1]]}

Sum of the work: 4.3 kcal/mol. Energy above the relaxed shape: 4.2 kcal/mol